## Geometry, calculated (isolated molecules, Å, at the energy minimum)

18
C7H9BrO
C 0.46 1.29 0.79
H -0.24 1.58 0.01
H -1.52 0.17 -0.84
C -1.64 -0.72 -0.24
C 0.06 -0.01 1.43
H 0.59 -0.26 2.34
H 0.50 2.08 1.55
C 1.94 0.52 -1.16
H 1.32 -0.38 -1.21
C -0.85 -0.88 0.96
O 2.83 1.49 0.83
C -2.52 -1.66 -0.63
Br -3.56 -1.48 -2.18
H 1.54 1.22 -1.89
C 1.85 1.14 0.21
H 2.97 0.29 -1.40
H -2.70 -2.57 -0.09
H -1.02 -1.79 1.53
SMILES: CC(=O)C/C=C\C=C\Br